Vibrations, computed (gas phase, harmonic)

Fc1ccc(COC(=S)CC2CCC2)cc1, C13H15FOS

Vibrational wavenumbers, cm⁻¹: 10, 32, 34, 62, 74, 104, 145, 166, 202, 261, 295, 345, 356, 388, 421, 426, 427, 489, 535, 581, 601, 644, 669, 721, 751, 772, 780, 802, 831, 850, 867, 887, 915, 937, 957, 966, 977, 980, 995, 1001, 1036, 1065, 1097, 1116, 1126, 1177, 1192, 1204, 1236, 1243, 1254, 1257, 1265, 1267, 1272, 1276, 1296, 1319, 1322, 1334, 1349, 1380, 1414, 1451, 1480, 1483, 1491, 1498, 1517, 1554, 1645, 1659, 3051, 3052, 3054, 3066, 3069, 3084, 3113, 3117, 3125, 3133, 3146, 3182, 3199, 3217, 3217
Zero-point energy: 6.903 eV
Entropy at 298.15 K (vibrations below 60 cm^-1 counted as 60): 517.5 J/(mol K)
Rotational constants (GHz): 0.613, 0.325, 0.253

C=C[C@@H](COC)N/C=C\OC, C8H15NO2

Vibrational wavenumbers, cm⁻¹: 25, 47, 57, 71, 78, 116, 139, 172, 191, 226, 238, 317, 322, 384, 392, 473, 548, 568, 682, 714, 720, 786, 882, 900, 948, 968, 993, 1012, 1026, 1098, 1148, 1158, 1164, 1176, 1185, 1191, 1199, 1236, 1242, 1274, 1296, 1307, 1321, 1362, 1399, 1424, 1455, 1476, 1480, 1500, 1502, 1507, 1508, 1516, 1522, 1695, 1736, 2977, 2985, 2999, 3012, 3034, 3055, 3076, 3143, 3143, 3150, 3156, 3185, 3219, 3238, 3558
Zero-point energy: 6.137 eV
Entropy at 298.15 K (vibrations below 60 cm^-1 counted as 60): 490.6 J/(mol K)
Rotational constants (GHz): 1.195, 0.614, 0.419

NCc1nnc2ccccc2n1, C8H8N4

Vibrational wavenumbers, cm⁻¹: 30, 92, 166, 169, 208, 291, 352, 410, 450, 474, 515, 528, 550, 631, 677, 732, 777, 792, 810, 890, 898, 912, 945, 986, 988, 1010, 1027, 1072, 1146, 1148, 1189, 1190, 1255, 1284, 1311, 1358, 1394, 1398, 1428, 1473, 1495, 1519, 1575, 1615, 1659, 1680, 3055, 3094, 3190, 3201, 3211, 3216, 3509, 3585
Zero-point energy: 4.250 eV
Entropy at 298.15 K (vibrations below 60 cm^-1 counted as 60): 403.5 J/(mol K)
Rotational constants (GHz): 2.353, 0.656, 0.516